# Reaction enthalpies from bond strengths, computed (gas phase, 298.15 K, bond dissociation enthalpies in kJ/mol, from a machine-learned potential, ±2 kJ/mol)

CS(=O)(=O)CC(N)=S + O (water) → CS(=O)(=O)CC(O)=S + N (ammonia); broken C-N in CS(=O)(=O)CC(N)=S 427, O-H in O (water) 496; formed C-O in CS(=O)(=O)CC(O)=S 432, N-H in N (ammonia) 449; ΔH 923 - 881 = 42 kJ/mol

O=C(Cc1ccccc1)C(O)[N+](=O)[O-] + ClCl (chlorine) → O=[N+]([O-])C(O)Cl + O=C(Cl)Cc1ccccc1; broken C-C in O=C(Cc1ccccc1)C(O)[N+](=O)[O-] 298, Cl-Cl in ClCl (chlorine) 242; formed C-Cl in O=[N+]([O-])C(O)Cl 292, C-Cl in O=C(Cl)Cc1ccccc1 352; ΔH 540 - 644 = -104 kJ/mol